Distorted molecules, calculated forces (eV/Å, ±0.009) and positions (Å). Atoms in the order of the SMILES, hydrogens last

## C[C@@H](Cc1ccc(F)cc1)OC(=O)CC1CC1

Energy above the relaxed shape: 1.947 eV

atom	Fx (eV/Å)	Fy (eV/Å)	Fz (eV/Å)	x (Å)	y (Å)	z (Å)
C1	0.026	-0.027	-0.011	0.435	-2.312	1.282
C2	-0.551	0.011	0.069	0.180	-0.936	0.719
C3	-4.284	0.828	-0.506	1.030	-0.616	-0.508
C4	8.208	-8.607	-2.343	2.283	-0.219	-0.095
C5	-1.264	4.624	1.808	2.875	0.764	0.483
C6	1.463	-0.842	-0.068	4.196	0.963	0.866
C7	-0.395	1.542	0.624	5.114	-0.041	0.612
F8	0.012	-0.100	-0.047	6.394	0.143	0.978
C9	-1.434	-0.713	-0.640	4.759	-1.224	-0.007
C10	-1.504	2.554	0.909	3.431	-1.403	-0.381
O11	-0.055	-0.085	0.053	-1.217	-0.900	0.353
C12	0.026	0.048	0.008	-1.785	0.319	0.308
O13	-0.004	-0.039	0.000	-1.194	1.345	0.535
C14	-0.020	-0.011	-0.003	-3.250	0.212	-0.031
C15	-0.023	0.016	0.000	-3.877	1.541	-0.328
C16	-0.012	0.001	0.012	-3.826	2.075	-1.728
C17	0.048	0.007	0.011	-5.129	1.580	-1.156
H18	0.006	0.019	-0.011	-0.190	-2.489	2.155
H19	0.020	0.002	-0.007	1.479	-2.406	1.575
H20	0.001	-0.004	-0.008	0.212	-3.074	0.536
H21	-0.008	-0.029	-0.057	0.346	-0.167	1.475
H22	-0.857	-0.110	-0.213	0.639	0.293	-0.964
H23	0.556	0.097	0.095	0.925	-1.429	-1.229
H24	0.305	0.873	0.462	2.143	1.540	0.669
H25	-0.097	-0.052	-0.043	4.518	1.875	1.347
H26	0.003	-0.048	-0.033	5.508	-1.981	-0.188
H27	-0.161	0.063	-0.031	3.137	-2.326	-0.865
H28	0.000	0.002	0.006	-3.356	-0.468	-0.879
H29	0.003	0.002	-0.010	-3.738	-0.279	0.815
H30	0.001	-0.011	-0.016	-3.792	2.273	0.463
H31	0.005	-0.005	-0.004	-3.701	3.138	-1.861
H32	-0.002	-0.001	0.000	-3.343	1.462	-2.476
H33	-0.008	-0.007	-0.003	-5.512	0.640	-1.524
H34	-0.008	0.003	-0.003	-5.882	2.311	-0.905

## CC(=O)COC(=O)C[S@@](C)=O

Energy above the relaxed shape: 6.905 eV

atom	Fx (eV/Å)	Fy (eV/Å)	Fz (eV/Å)	x (Å)	y (Å)	z (Å)
C1	-2.598	1.718	1.098	0.231	0.069	-3.503
C2	-13.857	0.377	-9.331	0.100	-0.156	-2.007
O3	16.801	-1.275	11.999	0.950	-0.237	-1.380
C4	2.008	-9.598	-3.519	-1.257	-0.369	-1.280
O5	0.058	-1.160	-2.569	-1.178	-0.801	0.057
C6	0.102	8.543	-1.720	-0.924	0.184	0.807
O7	0.279	-6.151	2.331	-0.941	1.452	0.371
C8	-4.202	9.483	2.093	-0.690	-0.263	2.155
S9	10.059	-4.454	5.030	0.751	-0.800	2.444
C10	-7.298	0.503	-3.080	1.899	0.604	2.055
O11	-1.466	0.529	-3.548	1.019	-0.999	4.016
H12	1.769	1.763	-0.353	-0.519	-0.722	-3.917
H13	0.831	-2.201	-1.445	-0.251	1.170	-3.412
H14	-1.895	-0.636	-0.018	1.341	0.166	-3.752
H15	-5.357	5.668	-0.920	-1.894	0.295	-1.459
H16	1.454	3.177	1.841	-1.765	-1.465	-1.908
H17	-3.061	-3.839	1.284	-1.433	-0.874	2.347
H18	0.965	-2.130	-1.822	-0.993	0.697	2.906
H19	3.758	-1.316	0.455	2.877	0.439	2.077
H20	1.274	0.322	2.069	1.509	0.782	0.949
H21	0.374	0.676	0.122	1.495	1.342	2.725

## O=C(/C=C/[C@@H](O)c1ccc([N+](=O)[O-])cc1)CO

Energy above the relaxed shape: 10.276 eV

atom	Fx (eV/Å)	Fy (eV/Å)	Fz (eV/Å)	x (Å)	y (Å)	z (Å)
O1	2.851	3.268	-0.871	1.682	-3.427	0.526
C2	-6.758	0.184	2.552	2.469	-2.450	0.255
C3	4.255	-5.093	-2.080	2.050	-0.938	0.548
C4	-6.410	-5.459	0.832	0.966	-0.551	1.029
C5	0.526	5.366	2.258	0.406	0.688	1.261
O6	5.588	-8.318	-1.326	1.387	1.685	1.134
C7	-5.737	-3.305	9.584	-0.695	1.195	0.405
C8	12.939	-0.522	-1.309	-0.789	1.301	-0.880
C9	-12.599	3.059	-6.504	-1.810	1.493	-1.517
C10	8.174	-0.571	3.137	-3.214	1.566	-0.909
N11	9.459	-2.009	-5.603	-4.250	1.998	-1.682
O12	-16.380	0.888	9.319	-5.238	1.990	-1.261
O13	3.034	1.239	-5.666	-4.134	2.079	-2.853
C14	23.588	0.289	-8.903	-3.317	1.387	0.500
C15	-1.346	0.914	-2.309	-1.996	1.117	1.213
C16	2.225	-2.918	6.815	3.739	-2.614	-0.345
O17	1.477	-1.255	-1.487	4.036	-3.950	-0.362
H18	2.111	2.172	-0.671	2.792	-0.317	0.247
H19	1.961	2.207	-0.224	0.159	-1.460	1.214
H20	-1.342	-0.259	-0.897	0.262	0.718	2.376
H21	-3.397	8.639	0.789	1.144	2.487	1.193
H22	-3.628	-0.329	1.402	0.393	1.359	-1.452
H23	0.222	-0.622	0.790	-1.844	1.795	-2.585
H24	-20.504	-0.875	8.577	-4.083	1.348	0.764
H25	0.511	0.444	-1.868	-2.064	0.879	2.331
H26	0.782	2.708	-5.003	3.816	-2.099	-1.162
H27	-0.927	0.268	-1.458	4.465	-2.216	0.476
H28	-0.678	-0.102	0.126	3.257	-4.452	-0.143

## C=C[C@@H](S)C[C@@H](C=C)c1ccc(Cl)cc1

Energy above the relaxed shape: 1.004 eV

atom	Fx (eV/Å)	Fy (eV/Å)	Fz (eV/Å)	x (Å)	y (Å)	z (Å)
C1	0.020	-0.010	-0.019	0.108	1.756	3.409
C2	-0.226	-0.024	-0.094	-0.227	0.511	3.070
C3	1.584	1.069	-0.255	0.234	-0.154	1.816
S4	-0.197	-0.046	-0.131	1.222	-1.641	2.225
C5	-4.202	-5.274	4.085	-0.826	-0.449	0.840
C6	0.982	0.416	-1.505	-0.558	-1.225	-0.382
C7	-0.115	0.120	0.227	-1.748	-1.669	-1.191
C8	0.005	0.025	0.018	-3.031	-1.511	-0.868
C9	0.340	-0.232	-0.786	0.312	-0.287	-1.195
C10	-0.017	0.046	-0.015	1.682	-0.507	-1.317
C11	0.008	0.036	0.017	2.490	0.376	-2.026
C12	0.028	-0.026	0.012	1.915	1.491	-2.618
Cl13	-0.001	0.005	-0.012	2.913	2.600	-3.497
C14	-0.015	0.019	0.028	0.551	1.731	-2.516
C15	0.034	0.014	-0.030	-0.242	0.839	-1.806
H16	0.012	-0.018	-0.005	-0.252	2.206	4.322
H17	-0.007	0.001	0.002	0.754	2.352	2.777
H18	-0.011	-0.015	-0.028	-0.867	-0.081	3.717
H19	0.653	0.236	0.433	0.867	0.528	1.249
H20	-0.039	0.053	-0.029	2.069	-1.020	3.052
H21	-0.483	1.560	-0.569	-1.555	0.301	0.766
H22	1.587	1.972	-1.548	-1.567	-1.288	1.524
H23	-0.038	0.103	0.185	0.041	-2.117	-0.176
H24	0.059	0.001	0.035	-1.501	-2.151	-2.131
H25	0.000	-0.005	-0.006	-3.811	-1.866	-1.525
H26	0.026	-0.002	0.013	-3.343	-1.035	0.051
H27	0.008	-0.017	-0.011	2.126	-1.371	-0.840
H28	0.008	0.006	-0.005	3.552	0.203	-2.118
H29	-0.001	-0.013	0.001	0.123	2.604	-2.988
H30	-0.003	0.002	-0.006	-1.307	1.016	-1.734